Effects of one substituent, calculated (gas phase, 298.15 K, ±0.5 kcal/mol):

Deprotonation enthalpy

substituent: molecule; product; deprotonation enthalpy (kcal/mol)
cyano: C#CCC(=O)N(C)CC#N; C#CCC(=O)N(C)[CH-]C#N; 354.4
nitro: C#CCC(=O)N(C)C[N+](=O)[O-]; C#CCC(=O)N(C)[CH-][N+](=O)[O-]; 341.8
carboxy: C#CCC(=O)N(C)CC(=O)O; C#CCC(=O)N(C)[CH-]C(=O)O; 352.8
carbamoyl: C#CCC(=O)N(C)CC(N)=O; C#CCC(=O)N(C)[CH-]C(N)=O; 358.2
methylsulfonyl: C#CCC(=O)N(C)CS(C)(=O)=O; C#CCC(=O)N(C)[CH-]S(C)(=O)=O; 355.5
acetyl: C#CCC(=O)N(C)CC(C)=O; C#CCC(=O)N(C)[CH-]C(C)=O; 348.8
formyl: C#CCC(=O)N(C)CC=O; C#CCC(=O)N(C)[CH-]C=O; 344.4
methoxycarbonyl: C#CCC(=O)N(C)CC(=O)OC; C#CCC(=O)N(C)[CH-]C(=O)OC; 353.4

Proton affinity

substituent: molecule; product; proton affinity (kcal/mol)
hydroxymethyl: N#Cc1cnc(CO)cn1; N#Cc1cnc(CO)c[nH+]1; 202.0
aminomethyl: N#Cc1cnc(CN)cn1; N#Cc1cnc(CN)c[nH+]1; 204.7
cyclopropyl: N#Cc1cnc(C2CC2)cn1; N#Cc1cnc(C2CC2)c[nH+]1; 203.7
carboxy: N#Cc1cnc(C(=O)O)cn1; N#Cc1cnc(C(=O)O)c[nH+]1; 192.4
formyl: N#Cc1cnc(C=O)cn1; N#Cc1cnc(C=O)c[nH+]1; 192.2
tert-butyl: CC(C)(C)c1cnc(C#N)cn1; CC(C)(C)c1c[nH+]c(C#N)cn1; 203.5
carbamoyl: N#Cc1cnc(C(N)=O)cn1; N#Cc1cnc(C(N)=O)c[nH+]1; 196.3
methylsulfonyl: CS(=O)(=O)c1cnc(C#N)cn1; CS(=O)(=O)c1c[nH+]c(C#N)cn1; 191.2
mercapto: N#Cc1cnc(S)cn1; N#Cc1cnc(S)c[nH+]1; 198.0
dimethylamino: CN(C)c1cnc(C#N)cn1; CN(C)c1c[nH+]c(C#N)cn1; 210.9
ethynyl: C#Cc1cnc(C#N)cn1; C#Cc1c[nH+]c(C#N)cn1; 196.5
acetoxy: CC(=O)Oc1cnc(C#N)cn1; CC(=O)Oc1c[nH+]c(C#N)cn1; 199.6